## Computed conformers (isolated molecules, atoms numbered as in the SMILES, hydrogens last, from a machine-learned potential, ±0.4 kJ/mol)

### Nc1cc(NC(=O)c2cc[nH]c2)c(S(N)(=O)=O)nn1

{"conformer": "1", "shape": "H20-N1-C2-C3 23°; C3-C4-N5-C6 4°; C4-N5-C6-O7 1°; N5-C6-C8-C9 1°; C4-C13-S14-N15 -151°; hydrogen bond N5-H···O17 1.94 Å", "delta_e_kj_per_mol": 0.0}
{"conformer": "2", "shape": "H20-N1-C2-C3 24°; C3-C4-N5-C6 -7°; C4-N5-C6-O7 -1°; N5-C6-C8-C9 180°; C4-C13-S14-N15 151°; hydrogen bond N5-H···O16 1.92 Å", "delta_e_kj_per_mol": 0.3}
{"conformer": "3", "shape": "H20-N1-C2-C3 22°; C3-C4-N5-C6 1°; C4-N5-C6-O7 3°; N5-C6-C8-C9 -180°; C4-C13-S14-N15 -149°; hydrogen bond N5-H···O16 1.91 Å", "delta_e_kj_per_mol": 0.9}
{"conformer": "4", "shape": "H20-N1-C2-C3 166°; C3-C4-N5-C6 -1°; C4-N5-C6-O7 1°; N5-C6-C8-C9 -2°; C4-C13-S14-N15 -129°; hydrogen bond N5-H···O17 1.88 Å", "delta_e_kj_per_mol": 11.9}

### Nc1cc(NC(=O)c2nnno2)c(NO)c(N(N)C(=O)O)c1

{"conformer": "1", "shape": "H23-N1-C2-C3 157°; C3-C4-N5-C6 -1°; C4-N5-C6-O7 -2°; N5-C6-C8-N9 -2°; C4-C13-N14-O15 126°; hydrogen bond N14-H···O20 1.99 Å", "delta_e_kj_per_mol": 0.0}
{"conformer": "2", "shape": "H23-N1-C2-C3 24°; C3-C4-N5-C6 -2°; C4-N5-C6-O7 2°; N5-C6-C8-N9 4°; C4-C13-N14-O15 -119°", "delta_e_kj_per_mol": 4.5}
{"conformer": "3", "shape": "H23-N1-C2-C3 154°; C3-C4-N5-C6 -17°; C4-N5-C6-O7 1°; N5-C6-C8-N9 3°; C4-C13-N14-O15 55°; hydrogen bond N5-H···O15 1.91 Å; hydrogen bond N18-H···O20 2.11 Å", "delta_e_kj_per_mol": 11.6}
{"conformer": "4", "shape": "H23-N1-C2-C3 158°; C3-C4-N5-C6 -20°; C4-N5-C6-O7 -1°; N5-C6-C8-N9 2°; C4-C13-N14-O15 45°; hydrogen bond N5-H···O15 1.91 Å", "delta_e_kj_per_mol": 15.7}
{"conformer": "5", "shape": "H23-N1-C2-C3 158°; C3-C4-N5-C6 -1°; C4-N5-C6-O7 -1°; N5-C6-C8-N9 178°; C4-C13-N14-O15 121°", "delta_e_kj_per_mol": 16.6}

### Nc1cc(N[C@H](C2CCCCC2)S(=O)(=O)CO)nnn1

{"conformer": "1", "shape": "H21-N1-C2-C3 -22°; C3-C4-N5-C6 -161°; C4-N5-C6-C7 -144°; N5-C6-C7-C8 60°; N5-C6-S13-O14 -164°; C6 on C7 equatorial", "delta_e_kj_per_mol": 0.0}
{"conformer": "2", "shape": "H21-N1-C2-C3 -167°; C3-C4-N5-C6 -2°; C4-N5-C6-C7 -138°; N5-C6-C7-C8 -177°; N5-C6-S13-O14 79°; C6 on C7 axial", "delta_e_kj_per_mol": 2.7}
{"conformer": "3", "shape": "H21-N1-C2-C3 -21°; C3-C4-N5-C6 170°; C4-N5-C6-C7 71°; N5-C6-C7-C8 45°; N5-C6-S13-O14 -149°; C6 on C7 equatorial; hydrogen bond O17-H···O14 2.15 Å", "delta_e_kj_per_mol": 4.1}
{"conformer": "4", "shape": "H21-N1-C2-C3 20°; C3-C4-N5-C6 -175°; C4-N5-C6-C7 -146°; N5-C6-C7-C8 -70°; N5-C6-S13-O14 169°; hydrogen bond O17-H···N18 1.97 Å", "delta_e_kj_per_mol": 5.3}
{"conformer": "5", "shape": "H21-N1-C2-C3 166°; C3-C4-N5-C6 -159°; C4-N5-C6-C7 -137°; N5-C6-C7-C8 -48°; N5-C6-S13-O14 -68°; C6 on C7 equatorial; hydrogen bond O17-H···O14 2.24 Å", "delta_e_kj_per_mol": 5.4}

### Nc1cc(N[C@H](OC(F)(F)F)C(F)(F)F)cnc1N

{"conformer": "1", "shape": "H20-N1-C2-C3 142°; C3-C4-N5-C6 -67°; C4-N5-C6-O7 -74°; N5-C6-O7-C8 121°; C6-O7-C8-F9 -59°", "delta_e_kj_per_mol": 0.0}
{"conformer": "2", "shape": "H20-N1-C2-C3 -140°; C3-C4-N5-C6 105°; C4-N5-C6-O7 -73°; N5-C6-O7-C8 121°; C6-O7-C8-F9 -60°", "delta_e_kj_per_mol": 1.0}
{"conformer": "3", "shape": "H20-N1-C2-C3 142°; C3-C4-N5-C6 176°; C4-N5-C6-O7 -73°; N5-C6-O7-C8 145°; C6-O7-C8-F9 96°", "delta_e_kj_per_mol": 8.4}
{"conformer": "4", "shape": "H20-N1-C2-C3 -143°; C3-C4-N5-C6 -129°; C4-N5-C6-O7 -142°; N5-C6-O7-C8 94°; C6-O7-C8-F9 -59°", "delta_e_kj_per_mol": 8.7}
{"conformer": "5", "shape": "H20-N1-C2-C3 -17°; C3-C4-N5-C6 -175°; C4-N5-C6-O7 -74°; N5-C6-O7-C8 -36°; C6-O7-C8-F9 -167°", "delta_e_kj_per_mol": 10.5}

### Nc1cc(N/C=N/O)c(O)c(C(=O)c2cc[nH]c2)c1

{"conformer": "1", "shape": "H20-N1-C2-C3 -154°; C3-C4-N5-C6 0°; C4-N5-C6-N7 -1°; C6-N7-O8-H25 178°; C4-C9-O10-H26 171°; hydrogen bond O10-H···O13 1.69 Å", "delta_e_kj_per_mol": 0.0}
{"conformer": "2", "shape": "H20-N1-C2-C3 -29°; C3-C4-N5-C6 2°; C4-N5-C6-N7 0°; C6-N7-O8-H25 179°; C4-C9-O10-H26 -171°; hydrogen bond O10-H···O13 1.69 Å", "delta_e_kj_per_mol": 1.7}
{"conformer": "3", "shape": "H20-N1-C2-C3 -158°; C3-C4-N5-C6 0°; C4-N5-C6-N7 -177°; C6-N7-O8-H25 -179°; C4-C9-O10-H26 171°; hydrogen bond O10-H···O13 1.70 Å", "delta_e_kj_per_mol": 7.1}
{"conformer": "4", "shape": "H20-N1-C2-C3 159°; C3-C4-N5-C6 141°; C4-N5-C6-N7 -154°; C6-N7-O8-H25 -179°; C4-C9-O10-H26 -171°; hydrogen bond O10-H···O13 1.68 Å", "delta_e_kj_per_mol": 20.7}

### Nc1cc(NCc2nnno2)ccc1/N=N/c1cnco1

{"conformer": "1", "shape": "H22-N1-C2-C3 26°; C3-C4-N5-C6 -18°; C4-N5-C6-C7 -58°; N5-C6-C7-N8 129°; C13-C14-N15-N16 4°", "delta_e_kj_per_mol": 0.0}
{"conformer": "2", "shape": "H22-N1-C2-C3 -27°; C3-C4-N5-C6 -16°; C4-N5-C6-C7 -64°; N5-C6-C7-N8 -38°; C13-C14-N15-N16 -4°", "delta_e_kj_per_mol": 3.7}
{"conformer": "3", "shape": "H22-N1-C2-C3 166°; C3-C4-N5-C6 -166°; C4-N5-C6-C7 169°; N5-C6-C7-N8 -13°; C13-C14-N15-N16 4°", "delta_e_kj_per_mol": 3.9}
{"conformer": "4", "shape": "H22-N1-C2-C3 28°; C3-C4-N5-C6 161°; C4-N5-C6-C7 -61°; N5-C6-C7-N8 -38°; C13-C14-N15-N16 4°", "delta_e_kj_per_mol": 5.5}
{"conformer": "5", "shape": "H22-N1-C2-C3 -167°; C3-C4-N5-C6 -17°; C4-N5-C6-C7 -177°; N5-C6-C7-N8 -137°; C13-C14-N15-N16 -4°", "delta_e_kj_per_mol": 11.7}